Computed isomers of C17H17N3O2S (gas phase, 298.15 K, from a machine-learned potential, ±0.014 eV)

isomer: relative enthalpy (eV)
C[C@@H]1CC[C@@H](S(=O)(=O)c2nc3cccnc3[nH]2)c2ccccc21: 0.000
C[C@@H]1CC[C@H](S(=O)(=O)c2nc3cccnc3[nH]2)c2ccccc21: 0.005